Computed conformers of NC(=O)CC(=O)OCCCl (gas phase, atoms numbered as in the SMILES, hydrogens last, ±0.1 kcal/mol):

conformer,shape,relative energy (kcal/mol)
1,H11-N1-C2-O3 6°; N1-C2-C4-C5 34°; C2-C4-C5-O6 -37°; C4-C5-O7-C8 176°; C5-O7-C8-C9 83°; hydrogen bond N1-H···O6 2.02 Å,0.00
2,H11-N1-C2-O3 -172°; N1-C2-C4-C5 -32°; C2-C4-C5-O6 38°; C4-C5-O7-C8 -177°; C5-O7-C8-C9 77°; hydrogen bond N1-H···O6 2.01 Å,0.04
3,H11-N1-C2-O3 -5°; N1-C2-C4-C5 -29°; C2-C4-C5-O6 30°; C4-C5-O7-C8 -176°; C5-O7-C8-C9 175°; hydrogen bond N1-H···O6 2.00 Å,0.21
4,H11-N1-C2-O3 3°; N1-C2-C4-C5 17°; C2-C4-C5-O6 -17°; C4-C5-O7-C8 178°; C5-O7-C8-C9 79°; hydrogen bond N1-H···O6 1.97 Å,0.24
5,H11-N1-C2-O3 -171°; N1-C2-C4-C5 -33°; C2-C4-C5-O6 38°; C4-C5-O7-C8 -178°; C5-O7-C8-C9 -180°; hydrogen bond N1-H···O6 2.01 Å,0.28